A relaxed molecule: computed positions (Å); atoms in the order of the SMILES, hydrogens last

# O[C@@H](F)/C=C\C(F)(F)F

Bonds of each atom but hydrogen, with their lengths:
O1: C2 1.38, H10 0.96
C2: O1 1.38, F3 1.39, C4 1.49, H11 1.08
F3: C2 1.39
C4: C2 1.49, C5 1.33, H12 1.08
C5: C4 1.33, C6 1.50, H13 1.07
C6: C5 1.50, F7 1.34, F8 1.33, F9 1.34
F7: C6 1.34
F8: C6 1.33
F9: C6 1.34

C2 [C@@H]: H11, F3, C4 clockwise seen from O1
C4=C5 Z: C2 and C6 on the same side

Positions:
O1 2.02 0.40 -1.15
C2 0.69 0.04 -1.14
F3 0.39 -0.66 -2.30
C4 0.48 -0.89 0.01
C5 -0.38 -0.72 1.01
C6 -1.28 0.47 1.15
F7 -0.62 1.63 1.05
F8 -1.88 0.46 2.34
F9 -2.24 0.49 0.22
H10 2.15 1.09 -1.81
H11 0.03 0.90 -1.14
H12 1.10 -1.77 -0.02
H13 -0.47 -1.45 1.79